# Geometry and vibrations, computed (gas phase, Å, at the energy minimum)

## CN(C)c1cc(CC(=O)O)no1, C7H10N2O3

22
C7H10N2O3
C -2.385 1.395 1.917
N -1.942 0.812 0.661
C -2.828 -0.188 0.101
C -0.612 0.534 0.534
C 0.077 -0.369 -0.226
C 1.429 -0.057 0.056
C 2.671 -0.714 -0.439
C 2.739 -0.847 -1.938
O 1.823 -0.746 -2.708
O 3.994 -1.143 -2.332
N 1.556 0.922 0.916
O 0.238 1.304 1.231
H -2.420 0.653 2.722
H -1.715 2.197 2.207
H -3.382 1.805 1.772
H -2.556 -0.384 -0.933
H -2.795 -1.130 0.661
H -3.844 0.198 0.122
H -0.301 -1.103 -0.909
H 2.750 -1.727 -0.037
H 3.542 -0.167 -0.084
H 3.959 -1.245 -3.292

Vibrational wavenumbers, cm⁻¹: 22, 38, 72, 84, 136, 173, 201, 220, 265, 315, 347, 388, 403, 512, 523, 595, 622, 665, 671, 712, 738, 802, 897, 932, 943, 961, 1026, 1032, 1089, 1131, 1156, 1163, 1179, 1222, 1242, 1292, 1313, 1388, 1410, 1451, 1455, 1470, 1495, 1499, 1505, 1513, 1519, 1570, 1657, 1824, 2995, 3000, 3053, 3100, 3108, 3126, 3144, 3168, 3301, 3773
Zero-point energy: 4.749 eV
Entropy at 298.15 K (vibrations below 60 cm^-1 counted as 60): 457.4 J/(mol K)
Rotational constants (GHz): 2.440, 0.455, 0.397

## CN(C)c1cc(F)on1, C5H7FN2O

16
C5H7FN2O
C -1.317 1.156 0.445
N -0.590 0.349 -0.515
C -0.202 1.047 -1.728
C 0.344 -0.517 -0.008
C 0.288 -1.203 1.246
C 1.399 -1.962 1.186
F 1.895 -2.822 2.036
O 2.094 -1.807 0.078
N 1.414 -0.841 -0.710
H -2.145 1.640 -0.068
H -1.730 0.528 1.229
H -0.690 1.928 0.904
H 0.185 0.331 -2.446
H -1.081 1.536 -2.142
H 0.573 1.797 -1.540
H -0.438 -1.161 2.033

Vibrational wavenumbers, cm⁻¹: 72, 131, 177, 196, 228, 277, 366, 410, 415, 540, 589, 658, 708, 726, 756, 928, 938, 1015, 1054, 1086, 1129, 1162, 1179, 1274, 1305, 1364, 1451, 1468, 1492, 1501, 1505, 1513, 1523, 1592, 1694, 2998, 3008, 3104, 3106, 3146, 3157, 3306
Zero-point energy: 3.363 eV
Entropy at 298.15 K (vibrations below 60 cm^-1 counted as 60): 377.8 J/(mol K)
Rotational constants (GHz): 4.235, 1.044, 0.853

## CN(C)c1cc(S(C)(=O)=O)no1, C6H10N2O3S

22
C6H10N2O3S
C 1.644 2.767 -0.393
N 0.926 1.724 -1.110
C 0.044 2.175 -2.168
C 0.493 0.647 -0.407
C -0.505 -0.265 -0.631
C -0.341 -1.156 0.449
S -1.308 -2.603 0.751
C -0.794 -3.092 2.360
O -0.901 -3.599 -0.191
O -2.676 -2.184 0.799
N 0.628 -0.836 1.266
O 1.169 0.338 0.715
H 2.147 3.397 -1.122
H 2.388 2.321 0.258
H 0.971 3.385 0.207
H -0.863 2.646 -1.776
H -0.237 1.332 -2.794
H 0.579 2.894 -2.782
H -1.237 -0.299 -1.413
H 0.276 -3.273 2.350
H -1.058 -2.313 3.068
H -1.344 -4.008 2.563

Vibrational wavenumbers, cm⁻¹: 12, 61, 94, 115, 149, 177, 188, 193, 235, 264, 282, 335, 347, 399, 437, 494, 535, 550, 645, 665, 707, 740, 783, 929, 939, 965, 980, 1011, 1025, 1090, 1131, 1136, 1177, 1192, 1233, 1285, 1356, 1382, 1385, 1429, 1453, 1454, 1459, 1471, 1499, 1506, 1508, 1516, 1539, 1656, 3008, 3012, 3069, 3106, 3114, 3147, 3168, 3175, 3192, 3303
Zero-point energy: 4.613 eV
Entropy at 298.15 K (vibrations below 60 cm^-1 counted as 60): 466.9 J/(mol K)
Rotational constants (GHz): 2.149, 0.437, 0.395

## CN(C)c1cc(S)no1, C5H8N2OS

17
C5H8N2OS
C 0.555 0.264 -2.180
N -0.125 0.650 -0.954
C -1.550 0.878 -1.074
C 0.273 0.051 0.202
C -0.367 -0.177 1.389
C 0.649 -0.764 2.184
S 0.466 -1.286 3.840
N 1.789 -0.900 1.554
O 1.542 -0.374 0.261
H 1.627 0.257 -2.020
H 0.318 0.997 -2.947
H 0.241 -0.726 -2.526
H -2.111 -0.055 -1.193
H -1.914 1.398 -0.191
H -1.728 1.509 -1.940
H -1.385 0.027 1.658
H 1.719 -1.747 3.936

Vibrational wavenumbers, cm⁻¹: 67, 114, 153, 180, 204, 215, 233, 300, 352, 371, 471, 521, 639, 649, 697, 731, 900, 927, 941, 988, 1031, 1090, 1131, 1137, 1177, 1239, 1284, 1385, 1419, 1452, 1470, 1499, 1505, 1508, 1515, 1539, 1655, 2709, 3000, 3008, 3101, 3112, 3144, 3168, 3293
Zero-point energy: 3.547 eV
Entropy at 298.15 K (vibrations below 60 cm^-1 counted as 60): 401.7 J/(mol K)
Rotational constants (GHz): 3.924, 0.750, 0.638

## CN(C)c1cc([N+](=O)[O-])no1, C5H7N3O3

18
C5H7N3O3
C -2.174 -0.229 -0.241
N -1.156 0.362 0.606
C -1.400 0.298 2.038
C 0.118 0.231 0.166
C 0.655 -0.137 -1.041
C 2.029 0.031 -0.800
N 3.089 -0.217 -1.764
O 2.718 -0.582 -2.872
O 4.241 -0.050 -1.412
N 2.344 0.435 0.400
O 1.102 0.560 1.028
H -3.148 0.110 0.102
H -2.148 -1.323 -0.215
H -2.038 0.105 -1.267
H -2.388 0.707 2.234
H -1.359 -0.729 2.412
H -0.664 0.895 2.565
H 0.178 -0.468 -1.941

Vibrational wavenumbers, cm⁻¹: 43, 68, 111, 140, 171, 188, 216, 274, 330, 361, 439, 487, 568, 602, 643, 704, 735, 785, 834, 935, 954, 1017, 1026, 1091, 1131, 1134, 1177, 1230, 1287, 1374, 1388, 1453, 1466, 1475, 1500, 1507, 1510, 1521, 1568, 1616, 1664, 3009, 3015, 3107, 3116, 3148, 3170, 3316
Zero-point energy: 3.633 eV
Entropy at 298.15 K (vibrations below 60 cm^-1 counted as 60): 423.6 J/(mol K)
Rotational constants (GHz): 3.055, 0.629, 0.527

## COC(=O)c1cc(-c2ccc(OC)cc2)on1, C12H11NO4

28
C12H11NO4
C -2.386 1.716 -5.755
O -2.232 1.570 -4.338
C -1.163 0.867 -3.974
O -0.368 0.375 -4.736
C -1.033 0.740 -2.503
C 0.004 0.052 -1.829
C -0.309 0.216 -0.514
C 0.309 -0.219 0.729
C -0.249 0.112 1.960
C 0.339 -0.307 3.149
C 1.505 -1.068 3.110
O 2.160 -1.524 4.204
C 1.608 -1.199 5.466
C 2.072 -1.407 1.877
C 1.480 -0.987 0.704
O -1.444 0.943 -0.415
N -1.901 1.275 -1.677
H -3.282 2.310 -5.885
H -1.522 2.221 -6.178
H -2.497 0.742 -6.223
H 0.832 -0.464 -2.274
H -1.153 0.703 1.995
H -0.118 -0.035 4.087
H 1.562 -0.118 5.608
H 2.274 -1.633 6.203
H 0.610 -1.624 5.579
H 2.975 -2.000 1.869
H 1.928 -1.257 -0.242

Vibrational wavenumbers, cm⁻¹: 21, 33, 61, 65, 92, 120, 155, 156, 180, 213, 247, 279, 288, 320, 389, 390, 418, 457, 502, 525, 526, 626, 632, 649, 688, 740, 790, 812, 822, 824, 832, 850, 961, 962, 968, 979, 987, 1029, 1038, 1062, 1081, 1131, 1167, 1183, 1185, 1200, 1214, 1223, 1286, 1291, 1302, 1341, 1349, 1454, 1468, 1479, 1494, 1498, 1507, 1508, 1514, 1517, 1554, 1618, 1641, 1669, 1785, 3026, 3068, 3097, 3150, 3164, 3188, 3192, 3206, 3213, 3227, 3293
Zero-point energy: 5.838 eV
Entropy at 298.15 K (vibrations below 60 cm^-1 counted as 60): 523.6 J/(mol K)
Rotational constants (GHz): 2.290, 0.160, 0.150